Tautomeric equilibria (calculated, gas phase, 298.15 K, ±0.03 eV):

tautomer A                       tautomer B                   ΔH (A to B) (eV)  ΔG (A to B) (eV)  B at equilibrium (%)
CC(O)=Nc1ccnc(C=Nc2nncs2)c1      CC(=O)Nc1ccnc(C=Nc2nncs2)c1  -0.440            -0.460            >99
C=C(O)N=c1cc[nH]c(C=Nc2nncs2)c1  CC(=O)Nc1ccnc(C=Nc2nncs2)c1  -1.387            -1.431            >99
C=C(O)Nc1ccnc(C=Nc2nncs2)c1      CC(=O)Nc1ccnc(C=Nc2nncs2)c1  -1.026            -1.053            >99
CC(=O)N=c1cc[nH]c(C=Nc2nncs2)c1  CC(=O)Nc1ccnc(C=Nc2nncs2)c1  -0.642            -0.655            >99
C=C(O)Oc1c[nH]c(CC)n1            CCc1nc(OC(C)=O)c[nH]1        -1.206            -1.220            >99
CC=C1NC=C(OC(C)=O)N1             CCc1nc(OC(C)=O)c[nH]1        -1.284            -1.264            >99
C=C(O)Oc1cnc(CC)[nH]1            CCc1nc(OC(C)=O)c[nH]1        -1.299            -1.312            >99
CCc1ncc(OC(C)=O)[nH]1            CCc1nc(OC(C)=O)c[nH]1        -0.130            -0.126            >99